Conformers, computed (isolated molecules, atoms numbered as in the SMILES, hydrogens last, ±0.004 eV)

CNc1cc2c(nc1N)[C@H](C(=O)OC(F)(F)F)[C@@H](N)NC2:

| conformer | shape | ΔE (eV) |
| --- | --- | --- |
| 1 | C1-N2-C3-C4 9°; N7-C8-N9-H27 11°; C6-C10-C11-O12 126°; C10-C11-O13-C14 179°; C11-O13-C14-F15 63° | 0.000 |
| 2 | C1-N2-C3-C4 -10°; N7-C8-N9-H27 -138°; C6-C10-C11-O12 178°; C10-C11-O13-C14 -179°; C11-O13-C14-F15 179° | 0.071 |
| 3 | C1-N2-C3-C4 9°; N7-C8-N9-H27 139°; C6-C10-C11-O12 128°; C10-C11-O13-C14 -179°; C11-O13-C14-F15 -179° | 0.077 |
| 4 | C1-N2-C3-C4 10°; N7-C8-N9-H27 11°; C6-C10-C11-O12 -87°; C10-C11-O13-C14 -176°; C11-O13-C14-F15 -63° | 0.135 |
| 5 | C1-N2-C3-C4 -10°; N7-C8-N9-H27 -11°; C6-C10-C11-O12 132°; C10-C11-O13-C14 -179°; C11-O13-C14-F15 -179° | 0.157 |

O=S(=O)(NCC(F)(F)F)c1cccc(CO)c1:

| conformer | shape | ΔE (eV) |
| --- | --- | --- |
| 1 | O1-S2-N4-C5 -163°; S2-N4-C5-C6 -105°; N4-C5-C6-F7 65°; O1-S2-C10-C11 -32°; C13-C14-C15-O16 -51° | 0.000 |
| 2 | O1-S2-N4-C5 -168°; S2-N4-C5-C6 -105°; N4-C5-C6-F7 66°; O1-S2-C10-C11 141°; C13-C14-C15-O16 132° | 0.005 |
| 3 | O1-S2-N4-C5 -50°; S2-N4-C5-C6 159°; N4-C5-C6-F7 57°; O1-S2-C10-C11 15°; C13-C14-C15-O16 160° | 0.027 |
| 4 | O1-S2-N4-C5 -34°; S2-N4-C5-C6 -156°; N4-C5-C6-F7 -178°; O1-S2-C10-C11 2°; C13-C14-C15-O16 -4° | 0.047 |
| 5 | O1-S2-N4-C5 -32°; S2-N4-C5-C6 -159°; N4-C5-C6-F7 -177°; O1-S2-C10-C11 -167°; C13-C14-C15-O16 -152° | 0.055 |

NCCOc1cccc(CN)c1:

| conformer | shape | ΔE (eV) |
| --- | --- | --- |
| 1 | H13-N1-C2-C3 -179°; N1-C2-C3-O4 66°; C2-C3-O4-C5 -179°; C3-O4-C5-C6 180°; C8-C9-C10-N11 100° | 0.000 |
| 2 | H13-N1-C2-C3 62°; N1-C2-C3-O4 62°; C2-C3-O4-C5 -178°; C3-O4-C5-C6 -2°; C8-C9-C10-N11 -89° | 0.004 |
| 3 | H13-N1-C2-C3 62°; N1-C2-C3-O4 62°; C2-C3-O4-C5 -178°; C3-O4-C5-C6 -1°; C8-C9-C10-N11 149° | 0.009 |
| 4 | H13-N1-C2-C3 -62°; N1-C2-C3-O4 -61°; C2-C3-O4-C5 178°; C3-O4-C5-C6 2°; C8-C9-C10-N11 -44° | 0.009 |
| 5 | H13-N1-C2-C3 59°; N1-C2-C3-O4 179°; C2-C3-O4-C5 -179°; C3-O4-C5-C6 178°; C8-C9-C10-N11 139° | 0.036 |

O=C(Nc1cccs1)C1CC1:

| conformer | shape | ΔE (eV) |
| --- | --- | --- |
| 1 | O1-C2-N3-C4 0°; C2-N3-C4-C5 179°; O1-C2-C9-C10 -34° | 0.000 |
| 2 | O1-C2-N3-C4 1°; C2-N3-C4-C5 -2°; O1-C2-C9-C10 -35° | 0.049 |
| 3 | O1-C2-N3-C4 177°; C2-N3-C4-C5 98°; O1-C2-C9-C10 -37° | 0.090 |
| 4 | O1-C2-N3-C4 0°; C2-N3-C4-C5 180°; O1-C2-C9-C10 145° | 0.140 |
| 5 | O1-C2-N3-C4 0°; C2-N3-C4-C5 0°; O1-C2-C9-C10 144° | 0.190 |

C=C[C@H](S/C=C/[SiH3])C(F)(F)F:

| conformer | shape | ΔE (eV) |
| --- | --- | --- |
| 1 | C1-C2-C3-S4 -118°; C2-C3-S4-C5 160°; C3-S4-C5-C6 171°; C2-C3-C8-F9 57° | 0.000 |
| 2 | C1-C2-C3-S4 -116°; C2-C3-S4-C5 70°; C3-S4-C5-C6 -179°; C2-C3-C8-F9 62° | 0.002 |
| 3 | C1-C2-C3-S4 -15°; C2-C3-S4-C5 -59°; C3-S4-C5-C6 -168°; C2-C3-C8-F9 -175° | 0.007 |
| 4 | C1-C2-C3-S4 -14°; C2-C3-S4-C5 154°; C3-S4-C5-C6 172°; C2-C3-C8-F9 61° | 0.020 |
| 5 | C1-C2-C3-S4 -113°; C2-C3-S4-C5 -56°; C3-S4-C5-C6 -176°; C2-C3-C8-F9 62° | 0.027 |

CC[C@H]1CCC(=O)[C@H](F)C1:

| conformer | shape | ΔE (eV) |
| --- | --- | --- |
| 1 | C1-C2-C3-C4 63° | 0.000 |
| 2 | C1-C2-C3-C4 -62° | 0.035 |
| 3 | C1-C2-C3-C4 175° | 0.081 |
| 4 | C1-C2-C3-C4 165° | 0.206 |
| 5 | C1-C2-C3-C4 177° | 0.219 |